## Binding of pairs of molecules (calculated, isolated molecules, best geometry found, against the relaxed molecules far apart, machine-learned potential, ±0.1 kcal/mol)

| pair | energy gained on contact (kcal/mol) | closest contact |
| --- | --- | --- |
| NNC(=O)O with dimethylamine (CNC) | 14.1 | H···N 1.67 Å |